**Tautomeric equilibria (computed, gas phase, 298.15 K, ±2 kJ/mol)**

tautomer A: tautomer B; ΔH (A to B) (kJ/mol); ΔG (A to B) (kJ/mol)
CC(=O)N=C1C=NC(=S)CN1: CC(=O)Nc1cnc(S)cn1; -106.6; -109.5
CC(=O)NC1=NCC(=S)N=C1: CC(=O)Nc1cnc(S)cn1; -105.5; -106.1
CC(O)=Nc1c[nH]c(=S)cn1: CC(=O)Nc1cnc(S)cn1; -43.1; -48.9
C=C(O)NC1=NCC(=S)N=C1: CC(=O)Nc1cnc(S)cn1; -185.9; -190.5
CS(=O)(=O)C1CC(C#N)CC=C1O: CS(=O)(=O)C1CC(C#N)CCC1=O; -30.7; -31.4
CS(=O)(=O)C1=C(O)CCC(C#N)C1: CS(=O)(=O)C1CC(C#N)CCC1=O; -5.5; -7.5
COC(O)=C1CCCC(=CO)N1: COC(=O)C1CCCC(C=O)N1; -125.2; -119.5
COC(O)=C1CCCC(C=O)N1: COC(=O)C1CCCC(C=O)N1; -107.5; -104.5
COC(=O)C1CCCC(=CO)N1: COC(=O)C1CCCC(C=O)N1; -22.5; -18.7